Computed positions (nm), relaxed positions (nm), forces (kJ/mol/nm, ±9) and work on the way back, half of force times distance (kJ/mol), a distorted molecule. Atoms in the order of the SMILES, hydrogens last

**C=C[C@@H](Br)O/C=C/CF**

| atom | x (nm) | y (nm) | z (nm) | x0 (nm) | y0 (nm) | z0 (nm) | Fx (kJ/mol/nm) | Fy (kJ/mol/nm) | Fz (kJ/mol/nm) | work (kJ/mol) |
| --- | --- | --- | --- | --- | --- | --- | --- | --- | --- | --- |
| C1 | 0.3172 | -0.0917 | -0.0065 | 0.3172 | -0.0917 | -0.0065 | -5 | 21 | 20 | 0.0 |
| C2 | 0.2102 | -0.1405 | -0.0684 | 0.2102 | -0.1405 | -0.0684 | -65 | -86 | -117 | 0.0 |
| C3 | 0.0711 | -0.0945 | -0.0428 | 0.0711 | -0.0945 | -0.0428 | 932 | -971 | -382 | 0.0 |
| Br4 | -0.0347 | -0.2532 | 0.0132 | -0.0347 | -0.2532 | 0.0132 | 40 | 38 | -6 | 0.0 |
| O5 | 0.0691 | 0.0037 | 0.0542 | 0.0691 | 0.0037 | 0.0542 | 534 | -1923 | -1383 | 0.0 |
| C6 | -0.0464 | 0.0641 | 0.0521 | -0.0433 | 0.0796 | 0.0668 | 5146 | 7014 | 8329 | 123.6 |
| C7 | -0.1591 | 0.0663 | 0.0025 | -0.1591 | 0.0663 | 0.0025 | -5578 | -1785 | -4004 | 0.0 |
| C8 | -0.2691 | 0.1630 | 0.0278 | -0.2691 | 0.1630 | 0.0278 | 126 | 108 | 235 | 0.0 |
| F9 | -0.3770 | 0.0987 | 0.0880 | -0.3770 | 0.0987 | 0.0880 | 124 | 12 | -62 | 0.0 |
| H10 | 0.3087 | -0.0142 | 0.0682 | 0.3087 | -0.0142 | 0.0682 | 7 | 11 | 14 | 0.0 |
| H11 | 0.4156 | -0.1293 | -0.0300 | 0.4156 | -0.1293 | -0.0300 | 5 | 3 | 5 | 0.0 |
| H12 | 0.2188 | -0.2186 | -0.1426 | 0.2188 | -0.2186 | -0.1426 | 26 | -2 | -6 | 0.0 |
| H13 | 0.0206 | -0.0618 | -0.1335 | 0.0206 | -0.0618 | -0.1335 | 23 | 6 | 14 | 0.0 |
| H14 | -0.0267 | 0.1577 | 0.1396 | -0.0267 | 0.1577 | 0.1396 | -736 | -2293 | -2294 | 0.0 |
| H15 | -0.1784 | -0.0145 | -0.0665 | -0.1784 | -0.0145 | -0.0665 | -682 | -45 | -360 | 0.0 |
| H16 | -0.2367 | 0.2429 | 0.0946 | -0.2367 | 0.2429 | 0.0946 | 56 | -52 | 4 | 0.0 |
| H17 | -0.3064 | 0.2065 | -0.0648 | -0.3064 | 0.2065 | -0.0648 | 46 | -60 | -7 | 0.0 |

Sum of the work: 123.6 kJ/mol. Energy above the relaxed shape: 137.1 kJ/mol